Conformers, calculated (gas phase, atoms numbered as in the SMILES, hydrogens last, ±0.1 kcal/mol)

**CC(=O)C[C@H]1C=CC1**

| conformer | shape | energy above the lowest (kcal/mol) |
| --- | --- | --- |
| 1 | C1-C2-C4-C5 -174°; C2-C4-C5-C6 70° | 0.00 |
| 2 | C1-C2-C4-C5 178°; C2-C4-C5-C6 -171° | 0.05 |
| 3 | C1-C2-C4-C5 97°; C2-C4-C5-C6 -47° | 1.09 |
| 4 | C1-C2-C4-C5 59°; C2-C4-C5-C6 68° | 1.23 |

**CC(=O)N[C@H]1CCC[C@H](CCC[C@H]2C[C@H]2C#N)CC1**

| conformer | shape | energy above the lowest (kcal/mol) |
| --- | --- | --- |
| 1 | C1-C2-N4-C5 175°; C2-N4-C5-C6 153°; C8-C9-C10-C11 176°; C9-C10-C11-C12 -66°; C10-C11-C12-C13 -178° | 0.00 |
| 2 | C1-C2-N4-C5 -177°; C2-N4-C5-C6 79°; C8-C9-C10-C11 55°; C9-C10-C11-C12 59°; C10-C11-C12-C13 178° | 0.31 |
| 3 | C1-C2-N4-C5 178°; C2-N4-C5-C6 79°; C8-C9-C10-C11 57°; C9-C10-C11-C12 174°; C10-C11-C12-C13 64° | 0.56 |
| 4 | C1-C2-N4-C5 -179°; C2-N4-C5-C6 81°; C8-C9-C10-C11 175°; C9-C10-C11-C12 -177°; C10-C11-C12-C13 -179° | 1.85 |
| 5 | C1-C2-N4-C5 179°; C2-N4-C5-C6 78°; C8-C9-C10-C11 -54°; C9-C10-C11-C12 -60°; C10-C11-C12-C13 -172° | 3.22 |

**CC(=O)N[C@H]1CCC[C@H](CCC[C@@H]2C[C@H]2C#N)CC1**

| conformer | shape | energy above the lowest (kcal/mol) |
| --- | --- | --- |
| 1 | C1-C2-N4-C5 -179°; C2-N4-C5-C6 76°; C8-C9-C10-C11 59°; C9-C10-C11-C12 177°; C10-C11-C12-C13 -63° | 0.00 |
| 2 | C1-C2-N4-C5 179°; C2-N4-C5-C6 159°; C8-C9-C10-C11 161°; C9-C10-C11-C12 176°; C10-C11-C12-C13 62° | 0.73 |
| 3 | C1-C2-N4-C5 -179°; C2-N4-C5-C6 79°; C8-C9-C10-C11 -72°; C9-C10-C11-C12 177°; C10-C11-C12-C13 64° | 0.93 |
| 4 | C1-C2-N4-C5 179°; C2-N4-C5-C6 -65°; C8-C9-C10-C11 165°; C9-C10-C11-C12 -62°; C10-C11-C12-C13 -179° | 1.01 |
| 5 | C1-C2-N4-C5 177°; C2-N4-C5-C6 77°; C8-C9-C10-C11 55°; C9-C10-C11-C12 57°; C10-C11-C12-C13 55° | 1.13 |